Calculated positions (Å) and forces (meV/Å, ±9), a distorted molecule. Atoms in the order of the SMILES, hydrogens last

## C=C(CO/C=C\CC#N)[C@H]1CO1

Energy above the relaxed shape: 309 meV

Positions:
C1 0.172 1.537 2.341
C2 0.720 0.642 1.568
C3 0.451 -0.820 1.790
O4 -0.082 -1.437 0.603
C5 -1.337 -1.081 0.264
C6 -1.759 -1.142 -0.972
C7 -0.884 -1.673 -2.106
C8 -0.471 -0.630 -3.011
N9 -0.160 0.254 -3.684
C10 1.571 0.935 0.401
C11 1.007 1.651 -0.741
O12 1.863 2.349 0.195
H13 0.476 2.609 2.187
H14 -0.443 1.341 3.215
H15 -0.268 -0.942 2.628
H16 1.372 -1.361 2.020
H17 -1.952 -0.648 1.048
H18 -2.803 -0.846 -1.180
H19 -0.021 -2.147 -1.703
H20 -1.493 -2.416 -2.669
H21 2.429 0.282 0.220
H22 0.012 1.922 -0.776
H23 1.496 1.483 -1.712

Forces:
C1 239 3118 996
C2 182 -2015 -546
C3 -603 -84 228
O4 684 -348 364
C5 274 861 1249
C6 -906 -153 -1741
C7 -1893 -440 182
C8 23 431 -151
N9 124 189 -242
C10 344 1009 42
C11 2898 -488 -870
O12 -525 -894 -127
H13 -539 -1146 138
H14 18 -289 -340
H15 417 -14 -404
H16 -185 -23 -126
H17 33 -209 75
H18 823 -229 28
H19 632 -456 283
H20 606 363 240
H21 -306 112 106
H22 -1913 569 197
H23 -426 134 421